Isomers (computed, gas phase, 298.15 K)

**C7H10O3S (±0.2 kcal/mol)**

isomer	ΔH relative to the lowest isomer listed (kcal/mol)
C=C(/C=C/C(C)=O)S(C)(=O)=O	0.0
C=C(/C=C\C(C)=O)S(C)(=O)=O	3.8

**C9H12BN3O3 (±0.7 kcal/mol)**

isomer	ΔH relative to the lowest isomer listed (kcal/mol)
CC(=O)N[C@H]1CCc2nnc(B(O)O)cc21	0.0
OB(O)[C@H]1CC[C@H](/C=N/c2cccnn2)O1	39.4
C#CO[C@H](B(O)O)c1n[nH]c2c1NCCC2	66.9